# Reaction energies (computed, gas phase, 298.15 K, from a machine-learned potential, ±2 kJ/mol)

reaction	reaction enthalpy (kJ/mol)	ΔG (kJ/mol)
OCN=CC=CB(O)O + C=CC=C (1,3-butadiene) ⇌ OCN=CC1CC=CCC1B(O)O	-144	-83
OCN=CC=CB(O)O ⇌ O=CN=CC=CB(O)O + [H][H] (hydrogen)	59	19
OCN=CC=CB(O)O + BrBr (bromine) ⇌ OCN=CC(Br)C(Br)B(O)O	-90	-47
OCN=CC=CB(O)O + Cl (hydrogen chloride) ⇌ OCN=CC(Cl)CB(O)O	-49	-5
SC=CC=NCCl + O (water) ⇌ OCN=CC=CS + Cl (hydrogen chloride)	23	21
SC=CC=NCCl + C (methane) ⇌ C=CS + CC=NCCl	47	34
SC=CC=NCCl + C=CC=C (1,3-butadiene) ⇌ SC1CC=CCC1C=NCCl	-137	-78
SC=CC=NCCl + [H][H] (hydrogen) ⇌ SC=CCNCCl	-80	-48
CC(=O)OC=CC=O + C (methane) ⇌ C=COC(C)=O (vinyl acetate) + CC=O (acetaldehyde)	27	18
CC(=O)OC=CC=O + Br (hydrogen bromide) ⇌ CC(=O)OCC(Br)C=O	-47	-1
CC(=O)OC=CC=O + [H][H] (hydrogen) ⇌ CC(=O)OC=CCO	-57	-22
CC(=O)OC=CC=O + O (water) ⇌ CC(=O)OCC(O)C=O	-29	19